## Calculated conformers of C=C[C@@H](N/C=C\c1ccc(Cl)cc1)OC (gas phase, atoms numbered as in the SMILES, hydrogens last, ±0.004 eV)

{"conformer": "1", "shape": "C1-C2-C3-N4 -124°; C2-C3-N4-C5 -152°; C3-N4-C5-C6 -160°; C5-C6-C7-C8 148°; C2-C3-O14-C15 172°", "relative_energy_ev": 0.000}
{"conformer": "2", "shape": "C1-C2-C3-N4 15°; C2-C3-N4-C5 -92°; C3-N4-C5-C6 155°; C5-C6-C7-C8 -148°; C2-C3-O14-C15 168°", "relative_energy_ev": 0.002}
{"conformer": "3", "shape": "C1-C2-C3-N4 108°; C2-C3-N4-C5 -82°; C3-N4-C5-C6 153°; C5-C6-C7-C8 -147°; C2-C3-O14-C15 169°", "relative_energy_ev": 0.042}
{"conformer": "4", "shape": "C1-C2-C3-N4 16°; C2-C3-N4-C5 60°; C3-N4-C5-C6 -158°; C5-C6-C7-C8 146°; C2-C3-O14-C15 170°", "relative_energy_ev": 0.045}
{"conformer": "5", "shape": "C1-C2-C3-N4 -126°; C2-C3-N4-C5 51°; C3-N4-C5-C6 -161°; C5-C6-C7-C8 149°; C2-C3-O14-C15 171°", "relative_energy_ev": 0.050}